## Bond lengths and angles of S/C=C\c1ccncc1 (computed, isolated molecules, atoms numbered as in the SMILES, hydrogens last)

bond,length (Å)
S1-C2,1.751
C2=C3,1.343
C3-C4,1.461
C4:C5,1.399
C5:C6,1.386
C6:N7,1.337
N7:C8,1.335
C8:C9,1.389
C9:C4,1.397

angle,value (degrees)
S1-C2-C3,127.1
C2-C3-C4,129.5
C3-C4-C5,118.6
C3-C4-C9,124.9
C5-C4-C9,116.5
C4-C5-C6,119.8
C5-C6-N7,123.8
C6-N7-C8,116.3
N7-C8-C9,124.3
C8-C9-C4,119.2